## Vibrations, computed (gas phase, harmonic)

### COCC#Cc1ccc(F)cc1, C10H9FO

Vibrational wavenumbers, cm⁻¹: 9, 45, 66, 102, 154, 210, 234, 308, 335, 385, 401, 419, 448, 513, 535, 568, 651, 683, 724, 830, 836, 854, 938, 962, 979, 984, 1030, 1034, 1110, 1156, 1176, 1187, 1224, 1264, 1287, 1301, 1317, 1321, 1393, 1436, 1477, 1491, 1499, 1518, 1549, 1630, 1656, 2295, 3000, 3002, 3068, 3104, 3148, 3203, 3204, 3220, 3221
Zero-point energy: 428.8 kJ/mol
Entropy at 298.15 K (vibrations below 60 cm^-1 counted as 60): 444.3 J/(mol K)
Rotational constants (GHz): 3.242, 0.322, 0.307

### trimethylsilylcyclobutane, C[Si](C)(C)C1CCC1, C7H16Si

Vibrational wavenumbers, cm⁻¹: 61, 116, 141, 146, 151, 163, 191, 196, 202, 218, 313, 317, 576, 662, 667, 674, 699, 699, 757, 760, 784, 852, 861, 865, 878, 933, 936, 964, 1024, 1040, 1040, 1186, 1211, 1250, 1259, 1271, 1282, 1286, 1286, 1293, 1298, 1459, 1460, 1460, 1470, 1471, 1477, 1492, 1492, 1519, 3026, 3026, 3026, 3035, 3045, 3049, 3073, 3094, 3097, 3106, 3108, 3109, 3109, 3110, 3111, 3130
Zero-point energy: 556.6 kJ/mol
Entropy at 298.15 K (vibrations below 60 cm^-1 counted as 60): 432.7 J/(mol K)
Rotational constants (GHz): 2.388, 1.199, 1.126

### CSc1cccc2cc(NC(C)=O)[nH]c12, C11H12N2OS

Vibrational wavenumbers, cm⁻¹: 36, 40, 52, 69, 96, 108, 156, 174, 198, 223, 287, 316, 340, 361, 408, 498, 501, 538, 546, 576, 593, 614, 636, 659, 685, 722, 741, 756, 784, 802, 878, 909, 951, 974, 974, 979, 995, 1012, 1042, 1059, 1068, 1164, 1176, 1211, 1225, 1265, 1324, 1336, 1354, 1382, 1407, 1445, 1472, 1473, 1481, 1491, 1500, 1528, 1530, 1609, 1633, 1669, 1745, 3047, 3058, 3138, 3141, 3147, 3160, 3182, 3193, 3205, 3249, 3606, 3658
Zero-point energy: 559.6 kJ/mol
Entropy at 298.15 K (vibrations below 60 cm^-1 counted as 60): 510.0 J/(mol K)
Rotational constants (GHz): 0.866, 0.369, 0.269

### O=C(Nc1ccoc1)Nc1nnc2c(n1)NCCC2, C11H12N6O2

Vibrational wavenumbers, cm⁻¹: 24, 48, 68, 75, 90, 107, 140, 178, 210, 221, 277, 343, 347, 350, 380, 414, 446, 477, 508, 520, 595, 603, 608, 632, 639, 680, 710, 728, 735, 744, 769, 788, 804, 819, 849, 853, 884, 888, 893, 967, 980, 1010, 1031, 1047, 1071, 1094, 1102, 1127, 1164, 1212, 1218, 1224, 1250, 1258, 1295, 1300, 1320, 1330, 1372, 1376, 1391, 1396, 1421, 1449, 1485, 1494, 1507, 1528, 1544, 1571, 1601, 1632, 1654, 1664, 1770, 3020, 3033, 3054, 3103, 3112, 3116, 3257, 3291, 3331, 3422, 3630, 3636
Zero-point energy: 635.8 kJ/mol
Entropy at 298.15 K (vibrations below 60 cm^-1 counted as 60): 526.7 J/(mol K)
Rotational constants (GHz): 1.219, 0.154, 0.137

### CC(=O)CC[C@@H](C)C(F)(F)F, C7H11F3O

Vibrational wavenumbers, cm⁻¹: 29, 50, 60, 122, 134, 199, 209, 243, 276, 290, 308, 410, 435, 479, 487, 542, 579, 614, 652, 762, 782, 828, 917, 936, 983, 1022, 1041, 1080, 1113, 1150, 1164, 1195, 1212, 1237, 1280, 1303, 1340, 1387, 1401, 1411, 1422, 1431, 1470, 1475, 1484, 1487, 1509, 1519, 1773, 3032, 3043, 3051, 3056, 3089, 3096, 3109, 3114, 3129, 3146, 3164
Zero-point energy: 462.1 kJ/mol
Entropy at 298.15 K (vibrations below 60 cm^-1 counted as 60): 452.5 J/(mol K)
Rotational constants (GHz): 1.722, 0.728, 0.643

### C=CO[C@@H](S)/C=C/c1ccncc1, C10H11NOS

Vibrational wavenumbers, cm⁻¹: 14, 44, 71, 76, 124, 182, 190, 222, 240, 273, 334, 373, 382, 405, 508, 532, 584, 640, 677, 708, 732, 760, 815, 843, 855, 870, 879, 901, 972, 977, 992, 995, 1004, 1008, 1020, 1091, 1108, 1168, 1216, 1226, 1241, 1250, 1266, 1305, 1330, 1354, 1364, 1395, 1445, 1451, 1532, 1603, 1645, 1675, 1713, 2699, 3077, 3148, 3173, 3176, 3177, 3182, 3192, 3204, 3215, 3271
Zero-point energy: 491.0 kJ/mol
Entropy at 298.15 K (vibrations below 60 cm^-1 counted as 60): 475.1 J/(mol K)
Rotational constants (GHz): 1.898, 0.260, 0.255